**Geometry and vibrations, computed (isolated molecules, Å, at the energy minimum)**

**NC(=O)[C@@H]1CCC=C[C@@H]1CCO, C9H15NO2**

Harmonic vibrations (cm^-1): 49, 90, 138, 155, 179, 199, 239, 248, 255, 306, 349, 409, 467, 486, 518, 539, 560, 572, 625, 694, 715, 748, 799, 850, 895, 908, 948, 986, 995, 1014, 1027, 1039, 1089, 1098, 1114, 1117, 1148, 1183, 1210, 1237, 1244, 1277, 1309, 1323, 1331, 1365, 1379, 1390, 1396, 1407, 1413, 1426, 1445, 1477, 1486, 1509, 1523, 1625, 1703, 1733, 3014, 3017, 3023, 3028, 3032, 3060, 3064, 3070, 3079, 3085, 3151, 3173, 3610, 3738, 3753
Zero-point energy: 148.5 kcal/mol
Entropy at 298.15 K (vibrations below 60 cm^-1 counted as 60): 442.0 J/(mol K)
Rotational constants (GHz): 1.302, 0.797, 0.583

27
NC(=O)[C@@H]1CCC=C[C@@H]1CCO
H 0.6404 -2.5689 0.1451
H 2.8564 1.9320 0.4785
H -1.2587 -1.2770 -1.8509
C 1.8906 1.6603 0.9082
H 1.2798 0.9262 -1.0261
H -2.4237 1.5166 -2.2255
H -2.5150 -1.7303 -0.1112
H 2.8782 0.3730 2.4168
C 1.1819 -0.6057 1.6869
O -2.0510 -2.5241 -0.4047
H 0.5911 2.4869 -0.5804
N -1.5945 1.5010 -1.6602
H 1.3624 -1.4792 2.3024
H -0.8676 -1.0368 1.3706
C -1.6314 0.8021 -0.5027
C -0.9560 -2.0845 -1.1789
H 1.0351 -1.2997 -0.9918
H -0.6593 -2.9241 -1.8077
O -2.6514 0.2326 -0.1392
C 0.8514 1.4975 -0.1992
H -0.7583 1.9356 -1.9960
C 0.2442 -1.6699 -0.3329
H 1.6045 2.4943 1.5566
H -0.6827 1.3016 1.2635
C -0.0250 -0.6557 0.7906
C -0.3770 0.7779 0.3507
C 2.0357 0.4183 1.7376

**NC(=O)[C@@H]1CCC=C[C@H]1CCO, C9H15NO2**

Harmonic vibrations (cm^-1): 53, 79, 115, 160, 174, 192, 202, 244, 263, 298, 325, 404, 439, 473, 517, 554, 560, 588, 624, 693, 736, 754, 802, 858, 899, 909, 947, 988, 1002, 1009, 1030, 1054, 1089, 1097, 1109, 1126, 1131, 1181, 1212, 1226, 1246, 1270, 1280, 1308, 1334, 1367, 1372, 1378, 1393, 1409, 1429, 1434, 1449, 1479, 1486, 1500, 1521, 1627, 1703, 1742, 3005, 3006, 3014, 3014, 3034, 3039, 3066, 3071, 3085, 3089, 3149, 3174, 3608, 3736, 3750
Zero-point energy: 148.2 kcal/mol
Entropy at 298.15 K (vibrations below 60 cm^-1 counted as 60): 447.0 J/(mol K)
Rotational constants (GHz): 1.265, 0.799, 0.561

27
NC(=O)[C@@H]1CCC=C[C@H]1CCO
C 0.4530 -0.2086 -0.4191
H 1.3165 -1.9233 0.5300
H 0.0289 1.0799 2.7782
H -2.0683 0.7990 -1.4623
C -2.4857 0.9538 -0.4614
H 2.2020 -1.4025 -0.8976
C -0.3749 0.1699 0.8108
C -0.3411 -1.0250 -1.4188
H -0.4277 -1.4373 -3.4105
H 2.4070 0.8317 2.8134
C 1.8476 0.4510 1.9680
C 1.6756 -1.0454 -0.0110
N 0.0121 -0.8609 -2.7166
H 3.1584 0.4971 0.2807
C 0.5218 0.5954 1.9429
H 0.8075 0.7080 -0.9054
H -0.8543 2.1813 0.1988
O -1.2056 -1.8240 -1.0897
O -3.2670 -0.1538 -0.0682
H -0.9328 -0.7194 1.1207
H -2.7568 -0.9461 -0.2767
H -1.8687 1.5438 1.4860
H -3.1645 1.8034 -0.5325
H 0.7306 -0.2195 -2.9895
H 3.3644 -0.8966 1.3135
C -1.3883 1.2876 0.5393
C 2.6104 -0.2393 0.8771